Computed heats of reaction (isolated molecules, 298.15 K, machine-learned potential, ±0.7 kcal/mol)

reaction	type	heat of reaction (kcal/mol)	ΔG (kcal/mol)
OCCC(CCCl)C1CC1 + [H][H] (hydrogen) ⇌ CC(C)C(CCO)CCCl	opening of the three-membered ring with hydrogen	-35.0	-26.4
Nc1ccc(CP)cc1 + ClCl (chlorine) ⇌ Nc1ccc(CP)cc1Cl + Cl (hydrogen chloride)	chlorination of the aromatic ring	-30.7	-29.9
C=C(C=CP(C)C)c1ccc(F)cc1 + Br (hydrogen bromide) ⇌ CP(C)C=CC(CBr)c1ccc(F)cc1	addition of hydrogen bromide to the C=C bond	-10.4	0.1
C=CC([SiH3])NC=CCl + ClCl (chlorine) ⇌ C=CC([SiH3])(Cl)NC=CCl + Cl (hydrogen chloride)	chlorination of a saturated carbon	-32.3	-31.5
C#CCS(=O)(=O)NCN + [H][H] (hydrogen) ⇌ C=CCS(=O)(=O)NCN	hydrogenation of the C#C bond to C=C	-44.2	-34.8
COCC=CN=[N+]=[N-] + Cl (hydrogen chloride) ⇌ COCC(Cl)CN=[N+]=[N-]	addition of hydrogen chloride to the C=C bond	-13.2	-2.1
NC(=O)C1CC(=O)N(C=O)C1 + O (water) ⇌ N (ammonia) + O=CN1CC(C(=O)O)CC1=O	hydrolysis of the C(=O)-N bond	1.7	2.1
CN(C)C1CCN(C=O)C1 + OO (hydrogen peroxide) ⇌ CN(C)C1CCN(C(=O)O)C1 + O (water)	oxidation of the C(=O)-H group with hydrogen peroxide	-83.6	-82.2
COC(=O)C=COP(=O)(O)O + Cl (hydrogen chloride) ⇌ COC(=O)CC(Cl)OP(=O)(O)O	addition of hydrogen chloride to the C=C bond	-13.8	-3.3
CC(=O)Nc1ccc2c(C(C)C)c[nH]c2c1 + O (water) ⇌ CC(=O)O (acetic acid) + CC(C)c1c[nH]c2cc(N)ccc12	hydrolysis of the C(=O)-N bond	3.6	1.9
O=C(O)C1CCCC1C=NO + ClCl (chlorine) ⇌ O=C(O)C1(Cl)CCCC1C=NO + Cl (hydrogen chloride)	chlorination of a saturated carbon	-27.4	-26.8
Cc1ccc(C#N)[nH]1 + C (methane) ⇌ C#N (hydrogen cyanide) + Cc1ccc(C)[nH]1	exchange of groups with methane	9.8	9.6